Conformers, calculated (gas phase, atoms numbered as in the SMILES, hydrogens last, ±0.4 kJ/mol)

NC(=O)C[C@H](N)C1CC1:

conformer: shape, relative energy (kJ/mol)
1: H10-N1-C2-O3 -3°; N1-C2-C4-C5 33°; C2-C4-C5-N6 -70°; C4-C5-N6-H15 -64°; C4-C5-C7-C8 -86°; hydrogen bond N1-H···N6 2.05 Å, 0.00
2: H10-N1-C2-O3 -168°; N1-C2-C4-C5 -50°; C2-C4-C5-N6 70°; C4-C5-N6-H15 -173°; C4-C5-C7-C8 -83°; hydrogen bond N1-H···N6 2.08 Å, 0.05
3: H10-N1-C2-O3 6°; N1-C2-C4-C5 175°; C2-C4-C5-N6 -64°; C4-C5-N6-H15 -173°; C4-C5-C7-C8 -155°, 2.73
4: H10-N1-C2-O3 173°; N1-C2-C4-C5 47°; C2-C4-C5-N6 -74°; C4-C5-N6-H15 -71°; C4-C5-C7-C8 31°; hydrogen bond N1-H···N6 2.07 Å, 7.06

FC(F)(F)O[C@H](Cc1nn[nH]n1)c1nnc[nH]1:

1: F1-C2-O5-C6 -62°; C2-O5-C6-C7 -149°; O5-C6-C7-C8 -43°; C6-C7-C8-N9 -52°; O5-C6-C13-N14 -118°; hydrogen bond N17-H···N9 2.01 Å, 0.00
2: F1-C2-O5-C6 177°; C2-O5-C6-C7 -102°; O5-C6-C7-C8 -42°; C6-C7-C8-N9 -52°; O5-C6-C13-N14 -112°; hydrogen bond N17-H···N9 1.99 Å, 0.26
3: F1-C2-O5-C6 -179°; C2-O5-C6-C7 -129°; O5-C6-C7-C8 69°; C6-C7-C8-N9 68°; O5-C6-C13-N14 131°, 6.70
4: F1-C2-O5-C6 62°; C2-O5-C6-C7 -129°; O5-C6-C7-C8 173°; C6-C7-C8-N9 -28°; O5-C6-C13-N14 110°, 8.02
5: F1-C2-O5-C6 60°; C2-O5-C6-C7 -129°; O5-C6-C7-C8 66°; C6-C7-C8-N9 -113°; O5-C6-C13-N14 133°, 9.04

CC(C)(C)c1cnsc1:

1: C1-C2-C5-C6 -60°, 0.00
2: C1-C2-C5-C6 0°, 3.00

C=C/C=C(/C)c1ccc(C#N)cc1:

1: C1-C2-C3-C4 -178°; C3-C4-C6-C7 -129°, 0.00
2: C1-C2-C3-C4 38°; C3-C4-C6-C7 -124°, 15.54

C=C/C=C(\C)c1ccc(C#N)cc1:

1: C1-C2-C3-C4 -179°; C3-C4-C6-C7 30°, 0.00
2: C1-C2-C3-C4 -37°; C3-C4-C6-C7 33°, 13.39

O=S(=O)(NC1CCCCC1)[C@H]1Oc2ccccc2CS1:

1: O1-S2-N4-C5 -43°; S2-N4-C5-C6 -135°; O1-S2-C11-O12 163°; N4 on C5 equatorial, 0.00
2: O1-S2-N4-C5 20°; S2-N4-C5-C6 144°; O1-S2-C11-O12 -66°; N4 on C5 axial, 0.52
3: O1-S2-N4-C5 -44°; S2-N4-C5-C6 94°; O1-S2-C11-O12 162°; N4 on C5 axial, 3.01
4: O1-S2-N4-C5 147°; S2-N4-C5-C6 144°; O1-S2-C11-O12 50°; N4 on C5 axial, 7.52
5: O1-S2-N4-C5 173°; S2-N4-C5-C6 -116°; O1-S2-C11-O12 64°; N4 on C5 equatorial, 8.18